**Computed isomers of C6H11BO4 (isolated molecules, 298.15 K, ±0.2 kcal/mol)**

| isomer | ΔH relative to the lowest isomer listed (kcal/mol) |
| --- | --- |
| C=CO[C@H](/C=C/B(O)O)OC | 2.6 |
| C=CO[C@H](/C=C\B(O)O)OC | 0.0 |